Conformers (computed, gas phase, atoms numbered as in the SMILES, hydrogens last, ±0.004 eV):

CO[C@@H]1C[C@@H]2NC[C@@]3(C#N)[C@H](C#C[C@H]4CCCOCC4)C[C@]23CO1

{"conformer": "1", "shape": "C1-O2-C3-C4 -173°", "delta_e_ev": 0.000}
{"conformer": "2", "shape": "C1-O2-C3-C4 -174°", "delta_e_ev": 0.015}
{"conformer": "3", "shape": "C1-O2-C3-C4 -173°", "delta_e_ev": 0.030}
{"conformer": "4", "shape": "C1-O2-C3-C4 64°; O2 on C3 equatorial; N6 on C5 equatorial; C21 on C22 axial; C8 on C22 equatorial", "delta_e_ev": 0.100}
{"conformer": "5", "shape": "C1-O2-C3-C4 68°; O2 on C3 equatorial; N6 on C5 equatorial; C21 on C22 axial; C8 on C22 equatorial", "delta_e_ev": 0.158}

CO[C@@H]1C[C@@H]2NC[C@]3(C#N)[C@@H](C#C[C@H]4CCCOCC4)C[C@@]23CO1

{"conformer": "1", "shape": "C1-O2-C3-C4 -173°", "delta_e_ev": 0.000}
{"conformer": "2", "shape": "C1-O2-C3-C4 -174°; O2 on C3 axial; N6 on C5 axial; C21 on C22 axial; C8 on C22 equatorial; hydrogen bond N6-H···O2 2.26 Å", "delta_e_ev": 0.057}
{"conformer": "3", "shape": "C1-O2-C3-C4 -175°; O2 on C3 axial; N6 on C5 axial; C21 on C22 axial; C8 on C22 equatorial; hydrogen bond N6-H···O2 2.26 Å", "delta_e_ev": 0.073}
{"conformer": "4", "shape": "C1-O2-C3-C4 -175°", "delta_e_ev": 0.098}
{"conformer": "5", "shape": "C1-O2-C3-C4 -175°", "delta_e_ev": 0.100}